Calculated conformers (isolated molecules, atoms numbered as in the SMILES, hydrogens last, machine-learned potential, ±0.1 kcal/mol)

**CCOc1cccc(C(=O)CC[C@](C)(CO)[C@H]2[C@@H](C#N)C[C@H]2F)c1**

conformer,shape,energy above the lowest (kcal/mol)
1,C1-C2-O3-C4 -180°; C2-O3-C4-C5 -1°; C7-C8-C9-O10 7°; C8-C9-C11-C12 168°; C9-C11-C12-C13 -89°,0.00
2,C1-C2-O3-C4 -79°; C2-O3-C4-C5 178°; C7-C8-C9-O10 -173°; C8-C9-C11-C12 168°; C9-C11-C12-C13 -90°; hydrogen bond O16-H···N20 2.13 Å,0.02
3,C1-C2-O3-C4 -77°; C2-O3-C4-C5 -5°; C7-C8-C9-O10 -179°; C8-C9-C11-C12 179°; C9-C11-C12-C13 -175°,0.27
4,C1-C2-O3-C4 79°; C2-O3-C4-C5 -176°; C7-C8-C9-O10 0°; C8-C9-C11-C12 178°; C9-C11-C12-C13 -170°,0.30
5,C1-C2-O3-C4 -77°; C2-O3-C4-C5 175°; C7-C8-C9-O10 -177°; C8-C9-C11-C12 167°; C9-C11-C12-C13 -75°,0.86

**CCOc1cccc(C(=O)CC[C@](C)(CO)[C@H]2[C@@H](F)C[C@H]2C#N)c1**

conformer,shape,energy above the lowest (kcal/mol)
1,C1-C2-O3-C4 -180°; C2-O3-C4-C5 -178°; C7-C8-C9-O10 3°; C8-C9-C11-C12 -81°; C9-C11-C12-C13 179°,0.00
2,C1-C2-O3-C4 -179°; C2-O3-C4-C5 -1°; C7-C8-C9-O10 2°; C8-C9-C11-C12 175°; C9-C11-C12-C13 -91°,2.49
3,C1-C2-O3-C4 -180°; C2-O3-C4-C5 1°; C7-C8-C9-O10 4°; C8-C9-C11-C12 173°; C9-C11-C12-C13 167°,2.72
4,C1-C2-O3-C4 179°; C2-O3-C4-C5 1°; C7-C8-C9-O10 -179°; C8-C9-C11-C12 -179°; C9-C11-C12-C13 173°,4.60

**CCOc1cccc(C(=O)CC[C@](C)(CO)[C@H]2[C@@H](F)C[C@@H]2C#N)c1**

conformer,shape,energy above the lowest (kcal/mol)
1,C1-C2-O3-C4 179°; C2-O3-C4-C5 0°; C7-C8-C9-O10 -7°; C8-C9-C11-C12 -167°; C9-C11-C12-C13 -94°; hydrogen bond O16-H···O10 1.98 Å,0.00
2,C1-C2-O3-C4 -179°; C2-O3-C4-C5 179°; C7-C8-C9-O10 172°; C8-C9-C11-C12 -172°; C9-C11-C12-C13 91°,3.00
3,C1-C2-O3-C4 -78°; C2-O3-C4-C5 177°; C7-C8-C9-O10 179°; C8-C9-C11-C12 179°; C9-C11-C12-C13 172°,3.10
4,C1-C2-O3-C4 -77°; C2-O3-C4-C5 -6°; C7-C8-C9-O10 3°; C8-C9-C11-C12 179°; C9-C11-C12-C13 176°,3.23
5,C1-C2-O3-C4 180°; C2-O3-C4-C5 0°; C7-C8-C9-O10 -16°; C8-C9-C11-C12 -64°; C9-C11-C12-C13 -76°,3.44